**Reaction enthalpies from bond strengths (calculated, isolated molecules, 298.15 K, bond dissociation enthalpies in kcal/mol, machine-learned potential, ±0.5 kcal/mol)**

CC(C)(C)C(Cl)CCl + N (ammonia) → CC(C)(C)N + ClCCCl
Broken: C-C in CC(C)(C)C(Cl)CCl 82.8, N-H in N (ammonia) 107.2
Formed: C-N in CC(C)(C)N 85.8, C-H in ClCCCl 97.4
ΔH = 190.0 - 183.2 = 6.8 kcal/mol

CC(=O)OC=CBr + N (ammonia) → CN (methylamine) + O=COC=CBr
Broken: C-C in CC(=O)OC=CBr 96.8, N-H in N (ammonia) 107.2
Formed: C-N in CN (methylamine) 84.2, C-H in O=COC=CBr 100.6
ΔH = 204.0 - 184.8 = 19.2 kcal/mol

CC(CCCN)C(=O)N=[N+]=[N-] + CCl (chloromethane) → CC(C)C(=O)N=[N+]=[N-] + NCCCCl
Broken: C-C in CC(CCCN)C(=O)N=[N+]=[N-] 80.6, C-Cl in CCl (chloromethane) 83.6
Formed: C-C in CC(C)C(=O)N=[N+]=[N-] 81.2, C-Cl in NCCCCl 85.6
ΔH = 164.2 - 166.8 = -2.6 kcal/mol

CCOCC (diethyl ether) + ClCl (chlorine) → Cl (hydrogen chloride) + CCOCCCl
Broken: H-C in CCOCC (diethyl ether) 102.5, Cl-Cl in ClCl (chlorine) 57.8
Formed: H-Cl in Cl (hydrogen chloride) 103.0, C-Cl in CCOCCCl 84.9
ΔH = 160.3 - 187.9 = -27.6 kcal/mol